Bond strengths (calculated, gas phase, 298.15 K, ±0.5 kcal/mol)

**CC(C)(C)c1cccc(NC(=O)CCO)c1**

{"bond": "C-C", "radicals_formed": "[CH3] + C[C](C)c1cccc(NC(=O)CCO)c1", "bond_dissociation_enthalpy_kcal_per_mol": 76.5}
{"bond": "C-C", "radicals_formed": "C[C](C)C + O=C(CCO)Nc1c[c]ccc1", "bond_dissociation_enthalpy_kcal_per_mol": 98.8}
{"bond": "C-N", "radicals_formed": "CC(C)(C)c1c[c]ccc1 + [NH]C(=O)CCO", "bond_dissociation_enthalpy_kcal_per_mol": 111.3}
{"bond": "C-N", "radicals_formed": "CC(C)(C)c1cccc([NH])c1 + O=[C]CCO", "bond_dissociation_enthalpy_kcal_per_mol": 84.9}
{"bond": "C-C", "radicals_formed": "CC(C)(C)c1cccc(N[C]=O)c1 + [CH2]CO", "bond_dissociation_enthalpy_kcal_per_mol": 90.1}
{"bond": "C-C", "radicals_formed": "[CH2]C(=O)Nc1cccc(C(C)(C)C)c1 + [CH2]O", "bond_dissociation_enthalpy_kcal_per_mol": 85.4}
{"bond": "C-O", "radicals_formed": "[CH2]CC(=O)Nc1cccc(C(C)(C)C)c1 + [OH]", "bond_dissociation_enthalpy_kcal_per_mol": 97.2}
{"bond": "C-H", "radicals_formed": "[CH2]C(C)(C)c1cccc(NC(=O)CCO)c1 + [H]", "bond_dissociation_enthalpy_kcal_per_mol": 102.3}
{"bond": "C-H", "radicals_formed": "CC(C)(C)c1[c]ccc(NC(=O)CCO)c1 + [H]", "bond_dissociation_enthalpy_kcal_per_mol": 112.1}
{"bond": "C-H", "radicals_formed": "CC(C)(C)c1c[c]cc(NC(=O)CCO)c1 + [H]", "bond_dissociation_enthalpy_kcal_per_mol": 112.6}
{"bond": "C-H", "radicals_formed": "CC(C)(C)c1cc[c]c(NC(=O)CCO)c1 + [H]", "bond_dissociation_enthalpy_kcal_per_mol": 113.3}
{"bond": "N-H", "radicals_formed": "CC(C)(C)c1cccc([N]C(=O)CCO)c1 + [H]", "bond_dissociation_enthalpy_kcal_per_mol": 96.2}
{"bond": "C-H", "radicals_formed": "CC(C)(C)c1cccc(NC(=O)[CH]CO)c1 + [H]", "bond_dissociation_enthalpy_kcal_per_mol": 95.5}
{"bond": "C-H", "radicals_formed": "CC(C)(C)c1cccc(NC(=O)C[CH]O)c1 + [H]", "bond_dissociation_enthalpy_kcal_per_mol": 94.4}
{"bond": "O-H", "radicals_formed": "CC(C)(C)c1cccc(NC(=O)CC[O])c1 + [H]", "bond_dissociation_enthalpy_kcal_per_mol": 106.8}
{"bond": "C-H", "radicals_formed": "CC(C)(C)c1[c]c(NC(=O)CCO)ccc1 + [H]", "bond_dissociation_enthalpy_kcal_per_mol": 111.7}

**C=CCSCCl**

{"bond": "C-C", "radicals_formed": "[CH]=C + [CH2]SCCl", "bond_dissociation_enthalpy_kcal_per_mol": 96.2}
{"bond": "C-S", "radicals_formed": "[CH2]C=C + [S]CCl", "bond_dissociation_enthalpy_kcal_per_mol": 62.6}
{"bond": "C-S", "radicals_formed": "C=CC[S] + [CH2]Cl", "bond_dissociation_enthalpy_kcal_per_mol": 73.6}
{"bond": "C-Cl", "radicals_formed": "[CH2]SCC=C + [Cl]", "bond_dissociation_enthalpy_kcal_per_mol": 77.2}
{"bond": "C-H", "radicals_formed": "[CH]=CCSCCl + [H]", "bond_dissociation_enthalpy_kcal_per_mol": 111.9}
{"bond": "C-H", "radicals_formed": "C=[C]CSCCl + [H]", "bond_dissociation_enthalpy_kcal_per_mol": 108.7}
{"bond": "C-H", "radicals_formed": "C=C[CH]SCCl + [H]", "bond_dissociation_enthalpy_kcal_per_mol": 84.4}
{"bond": "C-H", "radicals_formed": "C=CCS[CH]Cl + [H]", "bond_dissociation_enthalpy_kcal_per_mol": 93.8}

**CC(=O)CNC(=O)C(C)CC1CC1**

{"bond": "C-C", "radicals_formed": "[CH3] + CC(CC1CC1)C(=O)NC[C]=O", "bond_dissociation_enthalpy_kcal_per_mol": 86.4}
{"bond": "C-C", "radicals_formed": "C[C]=O + [CH2]NC(=O)C(C)CC1CC1", "bond_dissociation_enthalpy_kcal_per_mol": 78.5}
{"bond": "C-N", "radicals_formed": "[CH2]C(C)=O + CC(CC1CC1)C([NH])=O", "bond_dissociation_enthalpy_kcal_per_mol": 92.1}
{"bond": "C-N", "radicals_formed": "CC(=O)C[NH] + CC([C]=O)CC1CC1", "bond_dissociation_enthalpy_kcal_per_mol": 98.2}
{"bond": "C-C", "radicals_formed": "CC(=O)CN[C]=O + C[CH]CC1CC1", "bond_dissociation_enthalpy_kcal_per_mol": 88.0}
{"bond": "C-C", "radicals_formed": "CC(=O)CNC(=O)[CH]CC1CC1 + [CH3]", "bond_dissociation_enthalpy_kcal_per_mol": 84.3}
{"bond": "C-C", "radicals_formed": "C[CH]C(=O)NCC(C)=O + [CH2]C1CC1", "bond_dissociation_enthalpy_kcal_per_mol": 80.4}
{"bond": "C-C", "radicals_formed": "[CH2]C(C)C(=O)NCC(C)=O + [CH]1CC1", "bond_dissociation_enthalpy_kcal_per_mol": 99.8}
{"bond": "C-H", "radicals_formed": "[CH2]C(=O)CNC(=O)C(C)CC1CC1 + [H]", "bond_dissociation_enthalpy_kcal_per_mol": 96.3}
{"bond": "C-H", "radicals_formed": "CC(=O)[CH]NC(=O)C(C)CC1CC1 + [H]", "bond_dissociation_enthalpy_kcal_per_mol": 81.1}
{"bond": "N-H", "radicals_formed": "CC(=O)C[N]C(=O)C(C)CC1CC1 + [H]", "bond_dissociation_enthalpy_kcal_per_mol": 109.3}
{"bond": "C-H", "radicals_formed": "C[C](CC1CC1)C(=O)NCC(C)=O + [H]", "bond_dissociation_enthalpy_kcal_per_mol": 91.9}
{"bond": "C-H", "radicals_formed": "[CH2]C(CC1CC1)C(=O)NCC(C)=O + [H]", "bond_dissociation_enthalpy_kcal_per_mol": 102.1}
{"bond": "C-H", "radicals_formed": "CC(=O)CNC(=O)C(C)[CH]C1CC1 + [H]", "bond_dissociation_enthalpy_kcal_per_mol": 97.8}
{"bond": "C-H", "radicals_formed": "CC(=O)CNC(=O)C(C)C[C]1CC1 + [H]", "bond_dissociation_enthalpy_kcal_per_mol": 105.6}
{"bond": "C-H", "radicals_formed": "CC(=O)CNC(=O)C(C)CC1[CH]C1 + [H]", "bond_dissociation_enthalpy_kcal_per_mol": 108.8}

**C=NC(=O)CNC(C)=O**

{"bond": "C-N", "radicals_formed": "C=[N] + CC(=O)NC[C]=O", "bond_dissociation_enthalpy_kcal_per_mol": 75.7}
{"bond": "C-C", "radicals_formed": "C=N[C]=O + [CH2]NC(C)=O", "bond_dissociation_enthalpy_kcal_per_mol": 64.5}
{"bond": "C-N", "radicals_formed": "[CH2]C(=O)N=C + CC([NH])=O", "bond_dissociation_enthalpy_kcal_per_mol": 91.0}
{"bond": "C-N", "radicals_formed": "C=NC(=O)C[NH] + C[C]=O", "bond_dissociation_enthalpy_kcal_per_mol": 96.9}
{"bond": "C-C", "radicals_formed": "C=NC(=O)CN[C]=O + [CH3]", "bond_dissociation_enthalpy_kcal_per_mol": 89.2}
{"bond": "C-H", "radicals_formed": "[CH]=NC(=O)CNC(C)=O + [H]", "bond_dissociation_enthalpy_kcal_per_mol": 98.6}
{"bond": "C-H", "radicals_formed": "C=NC(=O)[CH]NC(C)=O + [H]", "bond_dissociation_enthalpy_kcal_per_mol": 81.0}
{"bond": "N-H", "radicals_formed": "C=NC(=O)C[N]C(C)=O + [H]", "bond_dissociation_enthalpy_kcal_per_mol": 108.5}
{"bond": "C-H", "radicals_formed": "[CH2]C(=O)NCC(=O)N=C + [H]", "bond_dissociation_enthalpy_kcal_per_mol": 98.6}

**COC(C)CCl**

{"bond": "C-O", "radicals_formed": "[CH3] + CC([O])CCl", "bond_dissociation_enthalpy_kcal_per_mol": 83.9}
{"bond": "C-O", "radicals_formed": "C[O] + C[CH]CCl", "bond_dissociation_enthalpy_kcal_per_mol": 84.1}
{"bond": "C-C", "radicals_formed": "CO[CH]CCl + [CH3]", "bond_dissociation_enthalpy_kcal_per_mol": 83.9}
{"bond": "C-C", "radicals_formed": "C[CH]OC + [CH2]Cl", "bond_dissociation_enthalpy_kcal_per_mol": 84.0}
{"bond": "C-Cl", "radicals_formed": "[CH2]C(C)OC + [Cl]", "bond_dissociation_enthalpy_kcal_per_mol": 85.4}
{"bond": "C-H", "radicals_formed": "[CH2]OC(C)CCl + [H]", "bond_dissociation_enthalpy_kcal_per_mol": 95.4}
{"bond": "C-H", "radicals_formed": "CO[C](C)CCl + [H]", "bond_dissociation_enthalpy_kcal_per_mol": 91.1}
{"bond": "C-H", "radicals_formed": "[CH2]C(CCl)OC + [H]", "bond_dissociation_enthalpy_kcal_per_mol": 102.5}
{"bond": "C-H", "radicals_formed": "COC(C)[CH]Cl + [H]", "bond_dissociation_enthalpy_kcal_per_mol": 97.6}

**CSCNC(=O)C(N)C1CC1**

{"bond": "C-S", "radicals_formed": "[CH3] + NC(C(=O)NC[S])C1CC1", "bond_dissociation_enthalpy_kcal_per_mol": 75.0}
{"bond": "C-S", "radicals_formed": "C[S] + [CH2]NC(=O)C(N)C1CC1", "bond_dissociation_enthalpy_kcal_per_mol": 67.0}
{"bond": "C-N", "radicals_formed": "[CH2]SC + [NH]C(=O)C(N)C1CC1", "bond_dissociation_enthalpy_kcal_per_mol": 91.7}
{"bond": "C-N", "radicals_formed": "CSC[NH] + NC([C]=O)C1CC1", "bond_dissociation_enthalpy_kcal_per_mol": 99.2}
{"bond": "C-C", "radicals_formed": "CSCN[C]=O + N[CH]C1CC1", "bond_dissociation_enthalpy_kcal_per_mol": 82.5}
{"bond": "C-N", "radicals_formed": "CSCNC(=O)[CH]C1CC1 + [NH2]", "bond_dissociation_enthalpy_kcal_per_mol": 79.7}
{"bond": "C-C", "radicals_formed": "CSCNC(=O)[CH]N + [CH]1CC1", "bond_dissociation_enthalpy_kcal_per_mol": 82.6}
{"bond": "C-H", "radicals_formed": "[CH2]SCNC(=O)C(N)C1CC1 + [H]", "bond_dissociation_enthalpy_kcal_per_mol": 94.1}
{"bond": "C-H", "radicals_formed": "CS[CH]NC(=O)C(N)C1CC1 + [H]", "bond_dissociation_enthalpy_kcal_per_mol": 92.3}
{"bond": "N-H", "radicals_formed": "CSC[N]C(=O)C(N)C1CC1 + [H]", "bond_dissociation_enthalpy_kcal_per_mol": 110.0}
{"bond": "C-H", "radicals_formed": "CSCNC(=O)[C](N)C1CC1 + [H]", "bond_dissociation_enthalpy_kcal_per_mol": 81.0}
{"bond": "N-H", "radicals_formed": "CSCNC(=O)C([NH])C1CC1 + [H]", "bond_dissociation_enthalpy_kcal_per_mol": 101.2}
{"bond": "C-H", "radicals_formed": "CSCNC(=O)C(N)[C]1CC1 + [H]", "bond_dissociation_enthalpy_kcal_per_mol": 107.5}
{"bond": "C-H", "radicals_formed": "CSCNC(=O)C(N)C1[CH]C1 + [H]", "bond_dissociation_enthalpy_kcal_per_mol": 109.0}